# Reaction energies (computed, gas phase, 298.15 K, from a machine-learned potential, ±0.8 kcal/mol)

| reaction | type | heat of reaction (kcal/mol) |
| --- | --- | --- |
| N#CCC(=O)c1cccc(C=O)c1 + hydroxylamine, NO → N#CCC(=O)c1cccc(C=NO)c1 + water, O | oxime formation | -13.2 |
| N#CCC(=O)c1cccc(C=O)c1 + chlorine, ClCl → N#CCC(=O)c1ccc(Cl)c(C=O)c1 + hydrogen chloride, Cl | chlorination of the aromatic ring | -27.0 |
| N#CCC(=O)c1cccc(C=O)c1 + water, O → N#CCC(O)(O)c1cccc(C=O)c1 | hydration of the carbonyl group | -6.5 |
| N#CCC(=O)c1cccc(C=O)c1 + chlorine, ClCl → N#CC(Cl)C(=O)c1cccc(C=O)c1 + hydrogen chloride, Cl | chlorination of a saturated carbon | -20.7 |